**Computed heats of reaction (gas phase, 298.15 K, ±0.6 kcal/mol)**

reaction: heat of reaction (kcal/mol); Gibbs energy of reaction (kcal/mol)
OCCC=CC=N[SiH3] + water, O -> OCCC(O)CC=N[SiH3]: -9.9; 2.6
OCCC=CC=N[SiH3] -> C=CC=CC=N[SiH3] + water, O: 4.7; -6.2
OCCC=CC=N[SiH3] + hydrogen chloride, Cl -> OCCC(Cl)CC=N[SiH3]: -11.5; -0.4
OCCC=CC=N[SiH3] + water, O -> OCCCC(O)C=N[SiH3]: -9.2; 3.3
OCN=CC=CB(O)O + hydrogen chloride, Cl -> OCN=CCC(Cl)B(O)O: -11.8; -1.2
OCN=CC=CB(O)O -> O=CN=CC=CB(O)O + hydrogen, [H][H]: 14.1; 4.6
OCN=CC=CB(O)O + hydrogen chloride, Cl -> OCN=CC(Cl)CB(O)O: -11.7; -1.3
OCN=CC=CB(O)O + water, O -> OCN=CCC(O)B(O)O: -5.6; 5.7
SC=CC=NCCl + hydrogen, [H][H] -> SCCC=NCCl: -22.0; -13.9
SC=CC=NCCl + methane, C -> C=CS + CC=NCCl: 11.1; 8.1
SC=CC=NCCl + bromine, BrBr -> SC(Br)C(Br)C=NCCl: -16.2; -5.2
SC=CC=NCCl + chlorine, ClCl -> SC=CC=NC(Cl)Cl + hydrogen chloride, Cl: -25.8; -25.2
CC(=O)OC=CC=O + hydrogen cyanide, C#N -> CC(=O)OC=CC(O)C#N: -8.6; 4.0
CC(=O)OC=CC=O + chlorine, ClCl -> O=CC=COC(=O)CCl + hydrogen chloride, Cl: -21.8; -21.0
CC(=O)OC=CC=O + hydrogen, [H][H] -> CC(=O)OC=CCO: -13.6; -5.2
CC(=O)OC=CC=O + water, O -> CC(=O)OC=CC(O)O: -2.6; 8.7